**Computed effects of one substituent (gas phase, 298.15 K, ±0.6 kcal/mol)**

**Addition of hydrogen cyanide to the carbonyl group with C#N**

substituent,molecule,product,reaction enthalpy (kcal/mol)
cyano,Cc1ccc(CC(=O)CC#N)cc1,Cc1ccc(CC(O)(C#N)CC#N)cc1,-11.4
carbamoyl,Cc1ccc(CC(=O)CC(N)=O)cc1,Cc1ccc(CC(O)(C#N)CC(N)=O)cc1,-13.6
2-hydroxyethyl,Cc1ccc(CC(=O)CCCO)cc1,Cc1ccc(CC(O)(C#N)CCCO)cc1,-9.5
difluoromethyl,Cc1ccc(CC(=O)CC(F)F)cc1,Cc1ccc(CC(O)(C#N)CC(F)F)cc1,-11.7
cyclobutyl,Cc1ccc(CC(=O)CC2CCC2)cc1,Cc1ccc(CC(O)(C#N)CC2CCC2)cc1,-12.3
H,CC(=O)Cc1ccc(C)cc1,Cc1ccc(CC(C)(O)C#N)cc1,-12.8
silyl,Cc1ccc(CC(=O)C[SiH3])cc1,Cc1ccc(CC(O)(C#N)C[SiH3])cc1,-10.0
methoxymethyl,COCCC(=O)Cc1ccc(C)cc1,COCCC(O)(C#N)Cc1ccc(C)cc1,-13.0

**Bond dissociation enthalpy**

substituent,molecule,product,bond dissociation enthalpy (kcal/mol)
vinyl,C=C[SiH2]OC,C=C[SiH2][O] + [CH3],93.7
methoxycarbonyl,CO[SiH2]C(=O)OC,[CH3] + COC(=O)[SiH2][O],95.8
bromo,CO[SiH2]Br,[CH3] + [O][SiH2]Br,95.9
amino,CO[SiH2]N,[CH3] + N[SiH2][O],93.3
mercapto,CO[SiH2]S,[CH3] + [O][SiH2]S,94.9
formyl,CO[SiH2]C=O,[CH3] + [O][SiH2]C=O,88.6
4-(trifluoromethyl)phenyl,CO[SiH2]c1ccc(C(F)(F)F)cc1,[CH3] + [O][SiH2]c1ccc(C(F)(F)F)cc1,94.5
acetyl,CO[SiH2]C(C)=O,[CH3] + CC(=O)[SiH2][O],85.7
4-aminophenyl,CO[SiH2]c1ccc(N)cc1,[CH3] + Nc1ccc([SiH2][O])cc1,93.4
2-furyl,CO[SiH2]c1ccco1,[CH3] + [O][SiH2]c1ccco1,94.6
carboxymethyl,CO[SiH2]CC(=O)O,[CH3] + [O][SiH2]CC(=O)O,95.7
chloromethyl,CO[SiH2]CCl,[CH3] + [O][SiH2]CCl,94.3
aminomethyl,CO[SiH2]CN,[CH3] + NC[SiH2][O],89.4
dimethylphosphino,CO[SiH2]P(C)C,[CH3] + CP(C)[SiH2][O],78.7
H,CO[SiH3],[CH3] + [O][SiH3],94.0
4-pyridyl,CO[SiH2]c1ccncc1,[CH3] + [O][SiH2]c1ccncc1,94.5
4-fluorophenyl,CO[SiH2]c1ccc(F)cc1,[CH3] + [O][SiH2]c1ccc(F)cc1,94.2
methylthio,CO[SiH2]SC,[CH3] + CS[SiH2][O],92.7
propynyl,CC#C[SiH2]OC,CC#C[SiH2][O] + [CH3],94.4
fluoromethyl,CO[SiH2]CF,[CH3] + [O][SiH2]CF,95.0
2-hydroxyethyl,CO[SiH2]CCO,[CH3] + [O][SiH2]CCO,93.1
cyanomethyl,CO[SiH2]CC#N,[CH3] + N#CC[SiH2][O],95.6
methoxy,CO[SiH2]OC,[CH3] + CO[SiH2][O],93.8
fluoro,CO[SiH2]F,[CH3] + [O][SiH2]F,95.0
allyl,C=CC[SiH2]OC,C=CC[SiH2][O] + [CH3],93.9
dihydroxyboryl,CO[SiH2]B(O)O,[CH3] + [O][SiH2]B(O)O,89.7
tert-butyl,CO[SiH2]C(C)(C)C,[CH3] + CC(C)(C)[SiH2][O],93.3
4-nitrophenyl,CO[SiH2]c1ccc([N+](=O)[O-])cc1,[CH3] + [O][SiH2]c1ccc([N+](=O)[O-])cc1,94.7
2-thienyl,CO[SiH2]c1cccs1,[CH3] + [O][SiH2]c1cccs1,94.6
cyano,CO[SiH2]C#N,[CH3] + N#C[SiH2][O],96.7
trifluoromethoxy,CO[SiH2]OC(F)(F)F,[CH3] + [O][SiH2]OC(F)(F)F,95.1
oxiranyl,CO[SiH2]C1CO1,[CH3] + [O][SiH2]C1CO1,94.6
acetamido,CO[SiH2]NC(C)=O,[CH3] + CC(=O)N[SiH2][O],95.7
methyl,CO[SiH2]C,[CH3] + C[SiH2][O],94.0
nitro,CO[SiH2][N+](=O)[O-],[CH3] + [O][SiH2][N+](=O)[O-],98.2
hydroxymethyl,CO[SiH2]CO,[CH3] + [O][SiH2]CO,94.0
cyclobutyl,CO[SiH2]C1CCC1,[CH3] + [O][SiH2]C1CCC1,93.7
ethynyl,C#C[SiH2]OC,C#C[SiH2][O] + [CH3],94.9
methylsulfonyl,CO[SiH2]S(C)(=O)=O,[CH3] + CS(=O)(=O)[SiH2][O],90.8
benzyl,CO[SiH2]Cc1ccccc1,[CH3] + [O][SiH2]Cc1ccccc1,93.9

substituent,molecule,product,bond dissociation enthalpy (kcal/mol)
isopropyl,CC(=O)NCN(C)C(=O)CC(C)C,CC(=O)N[CH]N(C)C(=O)CC(C)C + [H],95.7
methyl,CCC(=O)N(C)CNC(C)=O,CCC(=O)N(C)[CH]NC(C)=O + [H],92.4
chloro,CC(=O)NCN(C)C(=O)CCl,CC(=O)N[CH]N(C)C(=O)CCl + [H],92.4
carbamoyl,CC(=O)NCN(C)C(=O)CC(N)=O,CC(=O)N[CH]N(C)C(=O)CC(N)=O + [H],90.9
benzyl,CC(=O)NCN(C)C(=O)CCc1ccccc1,CC(=O)N[CH]N(C)C(=O)CCc1ccccc1 + [H],93.2
acetamido,CC(=O)NCC(=O)N(C)CNC(C)=O,CC(=O)N[CH]N(C)C(=O)CNC(C)=O + [H],92.1
hydroxy,CC(=O)NCN(C)C(=O)CO,CC(=O)N[CH]N(C)C(=O)CO + [H],93.0
aminomethyl,CC(=O)NCN(C)C(=O)CCN,CC(=O)N[CH]N(C)C(=O)CCN + [H],91.8
bromo,CC(=O)NCN(C)C(=O)CBr,CC(=O)N[CH]N(C)C(=O)CBr + [H],91.9
phenyl,CC(=O)NCN(C)C(=O)Cc1ccccc1,CC(=O)N[CH]N(C)C(=O)Cc1ccccc1 + [H],92.6
H,CC(=O)NCN(C)C(C)=O,CC(=O)N[CH]N(C)C(C)=O + [H],95.6
methoxy,COCC(=O)N(C)CNC(C)=O,COCC(=O)N(C)[CH]NC(C)=O + [H],93.3
acetyl,CC(=O)CC(=O)N(C)CNC(C)=O,CC(=O)CC(=O)N(C)[CH]NC(C)=O + [H],92.1
mercapto,CC(=O)NCN(C)C(=O)CS,CC(=O)N[CH]N(C)C(=O)CS + [H],93.4
trifluoromethyl,CC(=O)NCN(C)C(=O)CC(F)(F)F,CC(=O)N[CH]N(C)C(=O)CC(F)(F)F + [H],93.6
tert-butyl,CC(=O)NCN(C)C(=O)CC(C)(C)C,CC(=O)N[CH]N(C)C(=O)CC(C)(C)C + [H],95.7
ethynyl,C#CCC(=O)N(C)CNC(C)=O,C#CCC(=O)N(C)[CH]NC(C)=O + [H],94.7
acetoxy,CC(=O)NCN(C)C(=O)COC(C)=O,CC(=O)N[CH]N(C)C(=O)COC(C)=O + [H],92.5
methoxycarbonyl,COC(=O)CC(=O)N(C)CNC(C)=O,COC(=O)CC(=O)N(C)[CH]NC(C)=O + [H],95.0
formyl,CC(=O)NCN(C)C(=O)CC=O,CC(=O)N[CH]N(C)C(=O)CC=O + [H],93.1
fluoro,CC(=O)NCN(C)C(=O)CF,CC(=O)N[CH]N(C)C(=O)CF + [H],95.9
amino,CC(=O)NCN(C)C(=O)CN,CC(=O)N[CH]N(C)C(=O)CN + [H],92.9
nitro,CC(=O)NCN(C)C(=O)C[N+](=O)[O-],CC(=O)N[CH]N(C)C(=O)C[N+](=O)[O-] + [H],92.9
dimethylamino,CC(=O)NCN(C)C(=O)CN(C)C,CC(=O)N[CH]N(C)C(=O)CN(C)C + [H],91.5
methylsulfonyl,CC(=O)NCN(C)C(=O)CS(C)(=O)=O,CC(=O)N[CH]N(C)C(=O)CS(C)(=O)=O + [H],96.1
carboxy,CC(=O)NCN(C)C(=O)CC(=O)O,CC(=O)N[CH]N(C)C(=O)CC(=O)O + [H],92.7
hydroxymethyl,CC(=O)NCN(C)C(=O)CCO,CC(=O)N[CH]N(C)C(=O)CCO + [H],92.8
methylthio,CSCC(=O)N(C)CNC(C)=O,CSCC(=O)N(C)[CH]NC(C)=O + [H],93.1
ethyl,CCCC(=O)N(C)CNC(C)=O,CCCC(=O)N(C)[CH]NC(C)=O + [H],96.5